Reaction thermochemistry, calculated (gas phase, 298.15 K, from a machine-learned potential, ±0.03 eV)

| reaction | heat of reaction (eV) |
| --- | --- |
| CC(=O)NC(C)(C)CN + water (O) → acetic acid (CC(=O)O) + CC(C)(N)CN | 0.230 |
| CC(=O)NC(C)(C)CN + methane (C) → ethane (CC) + CC(=O)NC(C)CN | 0.212 |
| CC(=O)NC(C)(C)CN + chlorine (ClCl) → CC(=O)NC(C)(CN)CCl + hydrogen chloride (Cl) | -1.247 |
| CC(=O)NC(C)(C)CN + methane (C) → CC(=O)NC(C)C + ethylamine (CCN) | 0.293 |
| CC(=O)NC(C)(C)CN + chlorine (ClCl) → CC(=O)NC(C)(C)C(N)Cl + hydrogen chloride (Cl) | -1.472 |
| CCN(c1ncon1)C(Br)CCO + chlorine (ClCl) → CCN(c1ncon1)C(Br)CC(O)Cl + hydrogen chloride (Cl) | -1.432 |
| CCN(c1ncon1)C(Br)CCO + chlorine (ClCl) → CCN(c1noc(Cl)n1)C(Br)CCO + hydrogen chloride (Cl) | -1.087 |
| CCN(c1ncon1)C(Br)CCO + methane (C) → CCN(c1ncon1)C(C)Br + ethanol (CCO) | 0.137 |
| CCN(c1ncon1)C(Br)CCO + chlorine (ClCl) → OCCC(Br)N(CCCl)c1ncon1 + hydrogen chloride (Cl) | -1.169 |
| CCN(c1ncon1)C(Br)CCO + methane (C) → CCC(Br)N(CC)c1ncon1 + methanol (CO) | 0.253 |
| CCN(c1ncon1)C(Br)CCO + hydrogen chloride (Cl) → CCN(c1ncon1)C(Cl)CCO + hydrogen bromide (Br) | 0.096 |
| CCN(c1ncon1)C(Br)CCO + nitric acid (O[N+](=O)[O-]) → CCN(c1noc([N+](=O)[O-])n1)C(Br)CCO + water (O) | -0.661 |
| CCN(c1ncon1)C(Br)CCO + ammonia (N) → CCN(c1ncon1)C(N)CCO + hydrogen bromide (Br) | 0.117 |
| CCCC(C)C(C)C + methane (C) → isobutane (CC(C)C) + pentane (CCCCC) | 0.079 |
| CCCC(C)C(C)C + methane (C) → ethane (CC) + CCCC(C)CC | 0.135 |
| CCCC(C)C(C)C + chlorine (ClCl) → CC(C)C(C)CCCCl + hydrogen chloride (Cl) | -1.254 |
| CCCC(C)C(C)C + chlorine (ClCl) → CCCC(C)(Cl)C(C)C + hydrogen chloride (Cl) | -1.470 |
| O=C(O)C1CCOC1=O → O=C1CCCO1 + carbon dioxide (O=C=O) | -0.317 |
| O=C(O)C1CCOC1=O + chlorine (ClCl) → O=C(O)C1C(=O)OCC1Cl + hydrogen chloride (Cl) | -1.143 |
| O=C(O)C1CCOC1=O + methanol (CO) → COC(=O)C1CCOC1=O + water (O) | -0.186 |
| O=C(O)C1CCOC1=O + methane (C) → CC1CCOC1=O + formic acid (O=CO) | 0.303 |
| O=C(O)C1CCOC1=O + chlorine (ClCl) → O=C(O)C1CC(Cl)OC1=O + hydrogen chloride (Cl) | -1.304 |
| O=C(O)C1CCOC1=O + methylamine (CN) → CNC(=O)C1CCOC1=O + water (O) | -0.444 |